Relaxed molecules: calculated positions (Å); atoms in the order of the SMILES, hydrogens last

C=C/C=C/OCC(=C)CC

Positions:
C1 -0.544 1.992 4.501
C2 -0.547 0.823 3.848
C3 -0.445 0.692 2.407
C4 -0.437 -0.515 1.822
O5 -0.345 -0.799 0.505
C6 -0.246 0.321 -0.370
C7 -0.090 -0.186 -1.771
C8 -0.969 0.169 -2.708
C9 1.111 -1.055 -2.010
C10 1.281 -1.552 -3.436
H11 -0.463 2.929 3.968
H12 -0.623 2.034 5.577
H13 -0.630 -0.098 4.415
H14 -0.374 1.602 1.826
H15 -0.511 -1.424 2.405
H16 0.626 0.917 -0.079
H17 -1.140 0.942 -0.274
H18 -1.817 0.794 -2.464
H19 -0.870 -0.149 -3.735
H20 1.055 -1.902 -1.322
H21 1.999 -0.492 -1.705
H22 0.430 -2.155 -3.746
H23 1.381 -0.722 -4.135
H24 2.174 -2.168 -3.517

C3=C4 E: C2 and O5 on opposite sides

C#CC/C=N/OC(=O)CSC

Positions:
C1 -1.138 2.837 4.389
C2 -0.328 2.317 3.666
C3 0.630 1.691 2.754
C4 -0.021 1.310 1.460
N5 0.107 0.111 1.056
O6 -0.585 -0.024 -0.173
C7 -0.366 -1.233 -0.768
O8 0.313 -2.111 -0.326
C9 -1.071 -1.261 -2.095
S10 0.022 -0.632 -3.392
C11 1.229 -1.968 -3.442
H12 -1.845 3.292 5.037
H13 1.066 0.802 3.204
H14 1.440 2.394 2.550
H15 -0.583 2.050 0.897
H16 -1.944 -0.615 -2.090
H17 -1.362 -2.285 -2.318
H18 0.757 -2.899 -3.746
H19 1.713 -2.095 -2.477
H20 1.968 -1.681 -4.186

C4=N5 E: C3 and O6 on opposite sides

Cc1ccc([C@@H]2CC[C@@H](Br)C2=O)cc1

Positions:
C1 2.278 -3.584 -0.807
C2 1.553 -2.271 -0.715
C3 1.742 -1.419 0.369
C4 1.052 -0.214 0.467
C5 0.154 0.175 -0.523
C6 -0.641 1.466 -0.460
C7 -0.236 2.457 0.634
C8 -1.124 2.100 1.835
C9 -2.463 1.774 1.207
Br10 -3.440 3.411 0.767
C11 -2.106 1.128 -0.129
O12 -2.842 0.442 -0.788
C13 -0.039 -0.680 -1.611
C14 0.653 -1.878 -1.705
H15 3.228 -3.547 -0.276
H16 1.684 -4.386 -0.368
H17 2.475 -3.850 -1.843
H18 2.441 -1.694 1.148
H19 1.235 0.420 1.324
H20 -0.628 1.921 -1.451
H21 -0.468 3.470 0.308
H22 0.825 2.422 0.868
H23 -1.184 2.888 2.582
H24 -0.755 1.194 2.320
H25 -3.148 1.170 1.791
H26 -0.740 -0.400 -2.385
H27 0.492 -2.519 -2.563

C9 [C@@H]: H25, Br10, C11 clockwise seen from C8

O=C(OCCF)OCC(F)F

Positions:
O1 0.575 1.270 0.075
C2 0.255 0.125 0.259
O3 0.545 -0.905 -0.526
C4 1.292 -0.553 -1.698
C5 1.491 -1.805 -2.496
F6 0.293 -2.214 -3.048
O7 -0.455 -0.330 1.295
C8 -0.801 0.665 2.255
C9 -2.006 1.455 1.808
F10 -3.086 0.643 1.724
F11 -2.264 2.385 2.762
H12 2.255 -0.135 -1.405
H13 0.743 0.192 -2.270
H14 2.190 -1.610 -3.309
H15 1.868 -2.612 -1.870
H16 -1.053 0.127 3.164
H17 0.031 1.344 2.424
H18 -1.874 1.957 0.853

C[S@](=O)c1ccc([S@@](C)=O)cc1

Positions:
C1 -0.440 -3.318 1.823
S2 -0.369 -1.713 2.634
O3 -1.738 -1.434 3.124
C4 -0.149 -0.758 1.133
C5 1.091 -0.708 0.504
C6 1.240 0.049 -0.652
C7 0.148 0.756 -1.138
S8 0.369 1.717 -2.636
C9 0.441 3.318 -1.816
O10 1.737 1.440 -3.127
C11 -1.092 0.706 -0.511
C12 -1.241 -0.050 0.646
H13 -0.600 -4.056 2.605
H14 0.501 -3.507 1.309
H15 -1.275 -3.310 1.125
H16 1.936 -1.252 0.910
H17 2.180 0.108 -1.183
H18 1.272 3.303 -1.114
H19 -0.501 3.508 -1.306
H20 0.607 4.060 -2.593
H21 -1.936 1.250 -0.916
H22 -2.179 -0.108 1.179

COC(=O)C(=O)C(=O)C(C)(C)C

Positions:
C1 -0.616 3.639 2.551
O2 -0.514 3.027 1.255
C3 -0.399 1.709 1.285
O4 -0.388 1.013 2.267
C5 -0.356 1.082 -0.107
O6 -1.078 1.439 -1.002
C7 0.700 -0.021 -0.245
O8 1.803 0.284 0.149
C9 0.342 -1.341 -0.893
C10 -1.004 -1.817 -0.339
C11 1.437 -2.354 -0.583
C12 0.241 -1.123 -2.409
H13 0.263 3.402 3.143
H14 -1.506 3.280 3.060
H15 -0.682 4.703 2.361
H16 -0.970 -1.916 0.746
H17 -1.810 -1.134 -0.602
H18 -1.240 -2.793 -0.763
H19 1.193 -3.302 -1.061
H20 1.523 -2.519 0.490
H21 2.402 -2.014 -0.951
H22 -0.007 -2.073 -2.885
H23 -0.529 -0.396 -2.658
H24 1.193 -0.778 -2.812

C[C@@H](C=[N+]=[N-])CCC(C)(C)C

Positions:
C1 3.443 -0.011 -0.172
C2 2.147 0.627 0.327
C3 2.021 2.053 -0.153
N4 1.308 2.323 -1.199
N5 0.632 2.517 -2.101
C6 0.938 -0.221 -0.066
C7 -0.361 0.245 0.581
C8 -1.625 -0.539 0.200
C9 -1.902 -0.424 -1.298
C10 -1.491 -2.011 0.585
C11 -2.800 0.068 0.966
H12 3.574 -1.006 0.255
H13 4.308 0.594 0.099
H14 3.425 -0.103 -1.258
H15 2.184 0.674 1.419
H16 2.590 2.876 0.246
H17 1.149 -1.252 0.223
H18 0.846 -0.222 -1.155
H19 -0.531 1.298 0.335
H20 -0.241 0.199 1.668
H21 -1.951 0.622 -1.605
H22 -1.129 -0.913 -1.891
H23 -2.854 -0.895 -1.544
H24 -2.425 -2.540 0.390
H25 -0.705 -2.508 0.016
H26 -1.262 -2.116 1.648
H27 -2.638 0.000 2.043
H28 -3.727 -0.453 0.729
H29 -2.926 1.120 0.708

C2 [C@@H]: H15, C3, C6 clockwise seen from C1

NC(=O)C[C@@H](C=O)N=O

Positions:
N1 -1.832 1.582 -0.858
C2 -0.769 0.758 -1.012
O3 -0.441 0.301 -2.090
C4 0.036 0.497 0.246
C5 0.789 -0.801 0.134
C6 1.953 -0.949 1.088
O7 2.413 -0.031 1.716
N8 -0.047 -2.037 0.285
O9 -1.230 -1.817 0.319
H10 -2.165 1.838 0.051
H11 -2.421 1.744 -1.655
H12 0.761 1.303 0.368
H13 -0.602 0.496 1.130
H14 1.192 -0.916 -0.882
H15 2.367 -1.967 1.162

C5 [C@@H]: H14, C6, N8 clockwise seen from C4